Reaction enthalpies from bond strengths, computed (gas phase, 298.15 K, bond dissociation enthalpies in kJ/mol, ±2 kJ/mol)

CC(=O)OCCC(C)C(C)(C)C + ClCl → CC(=O)OCCC(Cl)C(C)(C)C + CCl; broken C-C in CC(=O)OCCC(C)C(C)(C)C 363.1, Cl-Cl in ClCl 242.0; formed C-Cl in CC(=O)OCCC(Cl)C(C)(C)C 359.4, C-Cl in CCl 349.7; ΔH 605.1 - 709.1 = -104.0 kJ/mol

OC1CCCC(Cl)O1 + Cl → OC1CC(Cl)CC(Cl)O1 + [H][H]; broken C-H in OC1CCCC(Cl)O1 417.2, Cl-H in Cl 431.1; formed C-Cl in OC1CC(Cl)CC(Cl)O1 353.9, H-H in [H][H] 435.4; ΔH 848.3 - 789.3 = 59.0 kJ/mol